# Enthalpies of isomers (calculated, isolated molecules, 298.15 K, machine-learned potential, ±1.1 kJ/mol)

## C12H15ClN4O5S

{"isomer": "COC(=O)[C@H]1CCC[C@@H](Cl)C[C@@]1(C#N)NS(=O)(=O)c1conn1", "relative_enthalpy_kj_per_mol": 4}
{"isomer": "COC(=O)[C@H]1CCC[C@@H](Cl)C[C@]1(C#N)NS(=O)(=O)c1conn1", "relative_enthalpy_kj_per_mol": 2}
{"isomer": "COC(=O)[C@H]1CCC[C@H](Cl)C[C@]1(C#N)NS(=O)(=O)c1conn1", "relative_enthalpy_kj_per_mol": 0}
{"isomer": "COC(=O)[C@H]1CCC[C@H](Cl)C[C@@]1(C#N)NS(=O)(=O)c1conn1", "relative_enthalpy_kj_per_mol": 2}

## C14H24

{"isomer": "C1CC[C@]23CCCC[C@@H]2CCC[C@@H]3C1", "relative_enthalpy_kj_per_mol": 0}
{"isomer": "C1CCC23CCCC[C@H]2CCC[C@@H]3C1", "relative_enthalpy_kj_per_mol": 21}

## C13H18N4O3

{"isomer": "C=C[C@H]1[C@H](CNC(=O)c2cnon2)CCCN1C(C)=O", "relative_enthalpy_kj_per_mol": 0}
{"isomer": "C=C[C@H]1[C@@H](CNC(=O)c2cnon2)CCCN1C(C)=O", "relative_enthalpy_kj_per_mol": 9}

## C6H13N

{"isomer": "CC[C@H]1N[C@H]1CC", "relative_enthalpy_kj_per_mol": 2}
{"isomer": "CC[C@H]1N[C@@H]1CC", "relative_enthalpy_kj_per_mol": 0}

## C9H13F3N2O4

{"isomer": "O/N=C(/OC(F)(F)F)[C@H]1CCO[C@H]2NCO[C@@H]2C1", "relative_enthalpy_kj_per_mol": 19}
{"isomer": "O/N=C(/OC(F)(F)F)[C@H]1CCO[C@H]2NCO[C@H]2C1", "relative_enthalpy_kj_per_mol": 2}
{"isomer": "O/N=C(/OC(F)(F)F)[C@H]1CCO[C@@H]2NCO[C@H]2C1", "relative_enthalpy_kj_per_mol": 20}
{"isomer": "O/N=C(/OC(F)(F)F)[C@H]1CCO[C@@H]2NCO[C@@H]2C1", "relative_enthalpy_kj_per_mol": 0}

## C8H11FO3

{"isomer": "CC(=O)CCC(=O)/C=C(\\O)CF", "relative_enthalpy_kj_per_mol": 0}
{"isomer": "CC(=O)CCC(=O)/C=C(/O)CF", "relative_enthalpy_kj_per_mol": 28}